Computed electron affinities of radicals (gas phase, 298.15 K, ±0.6 kcal/mol):

radical: anion, electron affinity (kcal/mol)
- CC(C)(C)COC(=O)c1cccc([S])c1: CC(C)(C)COC(=O)c1cccc([S-])c1, 60.2
- CC(C)(C)c1cccc(C(=O)OCC[NH])c1: CC(C)(C)c1cccc(C(=O)OCC[NH-])c1, 25.4